# Enthalpies of homolysis (computed, isolated molecules, 298.15 K, ±2 kJ/mol)

## CSc1cnc(CO)cn1

bond,radicals formed,enthalpy of homolysis (kJ/mol)
C-S,[CH3] + OCc1cnc([S])cn1,305
C-H,CSc1cnc([CH]O)cn1 + [H],328
C-O,[CH2]c1cnc(SC)cn1 + [OH],342
C-S,C[S] + OCc1cn[c]cn1,356
C-H,[CH2]Sc1cnc(CO)cn1 + [H],397
C-C,CSc1cn[c]cn1 + [CH2]O,410
O-H,CSc1cnc(C[O])cn1 + [H],443
C-H,CSc1cnc(CO)[c]n1 + [H],449
C-H,CSc1[c]nc(CO)cn1 + [H],450

## CSc1cnc(Cl)cn1

bond,radicals formed,enthalpy of homolysis (kJ/mol)
C-S,[CH3] + [S]c1cnc(Cl)cn1,307
C-S,C[S] + Clc1cn[c]cn1,357
C-Cl,CSc1cn[c]cn1 + [Cl],390
C-H,[CH2]Sc1cnc(Cl)cn1 + [H],397
C-H,CSc1[c]nc(Cl)cn1 + [H],452
C-H,CSc1cnc(Cl)[c]n1 + [H],456

## CSc1cnc(F)cn1

bond,radicals formed,enthalpy of homolysis (kJ/mol)
C-S,[CH3] + Fc1cnc([S])cn1,304
C-S,C[S] + Fc1cn[c]cn1,357
C-H,[CH2]Sc1cnc(F)cn1 + [H],397
C-H,CSc1[c]nc(F)cn1 + [H],454
C-H,CSc1cnc(F)[c]n1 + [H],455
C-F,CSc1cn[c]cn1 + [F],524

## CSc1cnc(N)cn1

bond,radicals formed,enthalpy of homolysis (kJ/mol)
C-S,[CH3] + Nc1cnc([S])cn1,285
C-S,C[S] + Nc1cn[c]cn1,353
N-H,CSc1cnc([NH])cn1 + [H],379
C-H,[CH2]Sc1cnc(N)cn1 + [H],394
C-N,CSc1cn[c]cn1 + [NH2],438
C-H,CSc1cnc(N)[c]n1 + [H],445
C-H,CSc1[c]nc(N)cn1 + [H],450

## CSc1cnc(S(C)(=O)=O)cn1

bond,radicals formed,enthalpy of homolysis (kJ/mol)
C-S,CSc1cnc([S](=O)=O)cn1 + [CH3],306
C-S,[CH3] + CS(=O)(=O)c1cnc([S])cn1,318
C-S,CSc1cn[c]cn1 + C[S](=O)=O,322
C-S,C[S] + CS(=O)(=O)c1cn[c]cn1,360
C-H,[CH2]Sc1cnc(S(C)(=O)=O)cn1 + [H],399
C-H,[CH2]S(=O)(=O)c1cnc(SC)cn1 + [H],438
C-H,CSc1[c]nc(S(C)(=O)=O)cn1 + [H],452
C-H,CSc1cnc(S(C)(=O)=O)[c]n1 + [H],463

## CSc1cnc(S)cn1

bond,radicals formed,enthalpy of homolysis (kJ/mol)
C-S,[CH3] + [S]c1cnc(S)cn1,298
S-H,CSc1cnc([S])cn1 + [H],345
C-S,C[S] + Sc1cn[c]cn1,355
C-S,CSc1cn[c]cn1 + [SH],357
C-H,[CH2]Sc1cnc(S)cn1 + [H],396
C-H,CSc1[c]nc(S)cn1 + [H],450
C-H,CSc1cnc(S)[c]n1 + [H],451